## Computed conformers (gas phase, atoms numbered as in the SMILES, hydrogens last, ±0.4 kJ/mol)

### c1ccc(CNc2ccccn2)cc1

conformer	shape	ΔE (kJ/mol)
1	C3-C4-C5-N6 -25°; C4-C5-N6-C7 -81°; C5-N6-C7-C8 18°	0.0
2	C3-C4-C5-N6 163°; C4-C5-N6-C7 -82°; C5-N6-C7-C8 17°	0.1
3	C3-C4-C5-N6 -22°; C4-C5-N6-C7 -64°; C5-N6-C7-C8 -11°	0.7
4	C3-C4-C5-N6 -97°; C4-C5-N6-C7 -83°; C5-N6-C7-C8 164°	1.7
5	C3-C4-C5-N6 -115°; C4-C5-N6-C7 176°; C5-N6-C7-C8 -167°	2.3

### c1ccc(CNc2ccnnc2)cc1

conformer	shape	ΔE (kJ/mol)
1	C3-C4-C5-N6 159°; C4-C5-N6-C7 -77°; C5-N6-C7-C8 14°	0.0
2	C3-C4-C5-N6 150°; C4-C5-N6-C7 -76°; C5-N6-C7-C8 14°	0.1
3	C3-C4-C5-N6 -76°; C4-C5-N6-C7 -175°; C5-N6-C7-C8 -14°	1.3
4	C3-C4-C5-N6 107°; C4-C5-N6-C7 -176°; C5-N6-C7-C8 167°	4.1
5	C3-C4-C5-N6 -151°; C4-C5-N6-C7 78°; C5-N6-C7-C8 166°	4.2

### c1ccc(CNc2cnc3c(c2)C[C@H]2CCS[C@H]32)nc1

conformer	shape	ΔE (kJ/mol)
1	C3-C4-C5-N6 -155°; C4-C5-N6-C7 -166°; C5-N6-C7-C8 -18°; hydrogen bond N6-H···N19 2.16 Å	0.0
2	C3-C4-C5-N6 -154°; C4-C5-N6-C7 -165°; C5-N6-C7-C8 162°; hydrogen bond N6-H···N19 2.16 Å	0.9
3	C3-C4-C5-N6 27°; C4-C5-N6-C7 79°; C5-N6-C7-C8 165°	1.2
4	C3-C4-C5-N6 131°; C4-C5-N6-C7 -62°; C5-N6-C7-C8 -28°	3.0
5	C3-C4-C5-N6 131°; C4-C5-N6-C7 -60°; C5-N6-C7-C8 154°	3.6

### c1ccc(CNc2cnc3c(c2)C[C@H]2CCS[C@@H]32)nc1

conformer	shape	ΔE (kJ/mol)
1	C3-C4-C5-N6 155°; C4-C5-N6-C7 166°; C5-N6-C7-C8 18°; hydrogen bond N6-H···N19 2.15 Å	0.0
2	C3-C4-C5-N6 -157°; C4-C5-N6-C7 -165°; C5-N6-C7-C8 162°; hydrogen bond N6-H···N19 2.15 Å	0.0
3	C3-C4-C5-N6 -23°; C4-C5-N6-C7 -78°; C5-N6-C7-C8 -167°	0.2
4	C3-C4-C5-N6 23°; C4-C5-N6-C7 81°; C5-N6-C7-C8 165°	0.4
5	C3-C4-C5-N6 122°; C4-C5-N6-C7 -62°; C5-N6-C7-C8 137°	3.7

### c1ccc(CNc2cnc3ccccc3c2)nc1

conformer	shape	ΔE (kJ/mol)
1	C3-C4-C5-N6 -158°; C4-C5-N6-C7 -166°; C5-N6-C7-C8 166°	0.0
2	C3-C4-C5-N6 -19°; C4-C5-N6-C7 -79°; C5-N6-C7-C8 -167°	1.7
3	C3-C4-C5-N6 134°; C4-C5-N6-C7 -64°; C5-N6-C7-C8 163°	3.5
4	C3-C4-C5-N6 -15°; C4-C5-N6-C7 -64°; C5-N6-C7-C8 170°	4.0
5	C3-C4-C5-N6 159°; C4-C5-N6-C7 165°; C5-N6-C7-C8 22°; hydrogen bond N6-H···N17 2.14 Å	6.8

### c1ccc(CNc2cnc3ccncc3c2)cc1

conformer	shape	ΔE (kJ/mol)
1	C3-C4-C5-N6 30°; C4-C5-N6-C7 77°; C5-N6-C7-C8 165°	0.0
2	C3-C4-C5-N6 -18°; C4-C5-N6-C7 -79°; C5-N6-C7-C8 -166°	0.2
3	C3-C4-C5-N6 -103°; C4-C5-N6-C7 174°; C5-N6-C7-C8 -167°	1.6
4	C3-C4-C5-N6 156°; C4-C5-N6-C7 -62°; C5-N6-C7-C8 169°	1.8